Computed proton affinities of CC(=O)c1csc(C(F)(F)F)n1 (gas phase, 298.15 K, ±2 kJ/mol)

{"ion_formed": "CC(=O)c1csc(C(F)(F)F)[nH+]1", "atom": "N", "proton_affinity_kj_per_mol": 860.7}